**Tautomeric equilibria (computed, isolated molecules, 298.15 K, ±0.2 kcal/mol)**

tautomer A: tautomer B | ΔH (A to B) (kcal/mol) | ΔG (A to B) (kcal/mol) | B at equilibrium (%)
CC(=N)O: CC(N)=O (acetamide) | -10.7 | -12.1 | >99
CC(=N)O: C=C(N)O | 12.8 | 12.8 | <1